Computed conformers (gas phase, atoms numbered as in the SMILES, hydrogens last, ±0.4 kJ/mol)

CC[C@@](N)(O)CCO:

{"conformer": "1", "shape": "C1-C2-C3-N4 -63°; C2-C3-N4-H14 57°; C2-C3-O5-H16 166°; C2-C3-C6-C7 168°; C3-C6-C7-O8 54°; hydrogen bond O5-H···O8 1.99 Å", "energy_above_the_lowest_kj_per_mol": 0.00}
{"conformer": "2", "shape": "C1-C2-C3-N4 63°; C2-C3-N4-H14 62°; C2-C3-O5-H16 79°; C2-C3-C6-C7 -51°; C3-C6-C7-O8 -59°; hydrogen bond O5-H···O8 1.95 Å", "energy_above_the_lowest_kj_per_mol": 0.43}
{"conformer": "3", "shape": "C1-C2-C3-N4 65°; C2-C3-N4-H14 175°; C2-C3-O5-H16 -48°; C2-C3-C6-C7 -58°; C3-C6-C7-O8 -70°; hydrogen bond O8-H···O5 1.95 Å", "energy_above_the_lowest_kj_per_mol": 0.95}
{"conformer": "4", "shape": "C1-C2-C3-N4 -55°; C2-C3-N4-H14 179°; C2-C3-O5-H16 79°; C2-C3-C6-C7 -52°; C3-C6-C7-O8 -58°; hydrogen bond O5-H···O8 1.95 Å", "energy_above_the_lowest_kj_per_mol": 1.50}
{"conformer": "5", "shape": "C1-C2-C3-N4 -57°; C2-C3-N4-H14 -157°; C2-C3-O5-H16 -87°; C2-C3-C6-C7 -173°; C3-C6-C7-O8 -69°; hydrogen bond N4-H···O8 2.09 Å", "energy_above_the_lowest_kj_per_mol": 6.15}

CC[C@@](N)(O)CCOC:

{"conformer": "1", "shape": "C1-C2-C3-N4 177°; C2-C3-N4-H15 54°; C2-C3-O5-H17 167°; C2-C3-C6-C7 167°; C3-C6-C7-O8 55°; hydrogen bond O5-H···O8 2.00 Å", "energy_above_the_lowest_kj_per_mol": 0.00}
{"conformer": "2", "shape": "C1-C2-C3-N4 -63°; C2-C3-N4-H15 57°; C2-C3-O5-H17 165°; C2-C3-C6-C7 169°; C3-C6-C7-O8 54°; hydrogen bond O5-H···O8 1.98 Å", "energy_above_the_lowest_kj_per_mol": 0.44}
{"conformer": "3", "shape": "C1-C2-C3-N4 63°; C2-C3-N4-H15 62°; C2-C3-O5-H17 79°; C2-C3-C6-C7 -52°; C3-C6-C7-O8 -57°; hydrogen bond O5-H···O8 1.94 Å", "energy_above_the_lowest_kj_per_mol": 0.44}
{"conformer": "4", "shape": "C1-C2-C3-N4 -62°; C2-C3-N4-H15 -50°; C2-C3-O5-H17 160°; C2-C3-C6-C7 178°; C3-C6-C7-O8 63°; hydrogen bond O5-H···O8 1.90 Å", "energy_above_the_lowest_kj_per_mol": 4.55}
{"conformer": "5", "shape": "C1-C2-C3-N4 65°; C2-C3-N4-H15 62°; C2-C3-O5-H17 73°; C2-C3-C6-C7 -55°; C3-C6-C7-O8 -57°; hydrogen bond O5-H···O8 1.98 Å", "energy_above_the_lowest_kj_per_mol": 4.93}

CC[C@@](N)(O)CF:

{"conformer": "1", "shape": "C1-C2-C3-N4 -59°; C2-C3-N4-H13 69°; C2-C3-O5-H15 171°; C2-C3-C6-F7 -176°", "energy_above_the_lowest_kj_per_mol": 0.00}
{"conformer": "2", "shape": "C1-C2-C3-N4 60°; C2-C3-N4-H13 52°; C2-C3-O5-H15 68°; C2-C3-C6-F7 -64°", "energy_above_the_lowest_kj_per_mol": 1.79}
{"conformer": "3", "shape": "C1-C2-C3-N4 180°; C2-C3-N4-H13 49°; C2-C3-O5-H15 79°; C2-C3-C6-F7 -76°", "energy_above_the_lowest_kj_per_mol": 4.34}
{"conformer": "4", "shape": "C1-C2-C3-N4 -62°; C2-C3-N4-H13 -165°; C2-C3-O5-H15 -86°; C2-C3-C6-F7 169°", "energy_above_the_lowest_kj_per_mol": 8.67}
{"conformer": "5", "shape": "C1-C2-C3-N4 -177°; C2-C3-N4-H13 -43°; C2-C3-O5-H15 -86°; C2-C3-C6-F7 167°", "energy_above_the_lowest_kj_per_mol": 8.78}

CC[C@@](N)(O)CN:

{"conformer": "1", "shape": "C1-C2-C3-N4 -61°; C2-C3-N4-H13 175°; C2-C3-O5-H15 163°; C2-C3-C6-N7 -176°; C3-C6-N7-H18 151°; hydrogen bond O5-H···N7 2.25 Å", "energy_above_the_lowest_kj_per_mol": 0.00}
{"conformer": "2", "shape": "C1-C2-C3-N4 179°; C2-C3-N4-H13 170°; C2-C3-O5-H15 165°; C2-C3-C6-N7 -179°; C3-C6-N7-H18 154°; hydrogen bond O5-H···N7 2.26 Å", "energy_above_the_lowest_kj_per_mol": 0.46}
{"conformer": "3", "shape": "C1-C2-C3-N4 -61°; C2-C3-N4-H13 174°; C2-C3-O5-H15 84°; C2-C3-C6-N7 -70°; C3-C6-N7-H18 85°; hydrogen bond O5-H···N7 2.12 Å", "energy_above_the_lowest_kj_per_mol": 0.62}
{"conformer": "4", "shape": "C1-C2-C3-N4 63°; C2-C3-N4-H13 56°; C2-C3-O5-H15 83°; C2-C3-C6-N7 -65°; C3-C6-N7-H18 -159°; hydrogen bond O5-H···N7 2.17 Å", "energy_above_the_lowest_kj_per_mol": 0.98}
{"conformer": "5", "shape": "C1-C2-C3-N4 -178°; C2-C3-N4-H13 71°; C2-C3-O5-H15 160°; C2-C3-C6-N7 -171°; C3-C6-N7-H18 171°; hydrogen bond O5-H···N7 2.10 Å", "energy_above_the_lowest_kj_per_mol": 1.71}